Bond lengths and angles, calculated (isolated molecules, atoms numbered as in the SMILES, hydrogens last):

**C=C[C@@H](OC/C=C/F)c1ccc(C#N)cc1**

bond	length (Å)
C1=C2	1.331
C2-C3	1.503
C3-O4	1.419
O4-C5	1.421
C5-C6	1.487
C6=C7	1.324
C7-F8	1.339
C3-C9	1.510
C9:C10	1.395
C10:C11	1.386
C11:C12	1.398
C12-C13	1.434
C13#N14	1.158
C12:C15	1.395
C15:C16	1.389
C16:C9	1.391

angle	value (degrees)
C1-C2-C3	125.5
C2-C3-O4	106.2
C2-C3-C9	113.3
O4-C3-C9	111.7
C3-O4-C5	112.5
O4-C5-C6	108.4
C5-C6-C7	120.7
C6-C7-F8	122.0
C3-C9-C10	119.7
C3-C9-C16	120.8
C10-C9-C16	119.5
C9-C10-C11	120.4
C10-C11-C12	119.7
C11-C12-C13	119.8

**C=CC[C@@H](CO)OC(F)(F)F**

bond	length (Å)
C1=C2	1.332
C2-C3	1.498
C3-C4	1.523
C4-C5	1.512
C5-O6	1.410
C4-O7	1.456
O7-C8	1.336
C8-F9	1.338
C8-F10	1.339
C8-F11	1.322

angle	value (degrees)
C1-C2-C3	124.0
C2-C3-C4	113.6
C3-C4-C5	113.5
C3-C4-O7	109.8
C5-C4-O7	105.5
C4-C5-O6	112.0
C4-O7-C8	116.1
O7-C8-F9	112.6
O7-C8-F10	112.8
O7-C8-F11	108.4
F9-C8-F10	106.4
F9-C8-F11	108.1
F10-C8-F11	108.3

**CC(=O)O[C@@H](CN)CCO**

bond	length (Å)
C1-C2	1.499
C2=O3	1.206
C2-O4	1.346
O4-C5	1.445
C5-C6	1.527
C6-N7	1.465
C5-C8	1.518
C8-C9	1.523
C9-O10	1.409

angle	value (degrees)
C1-C2-O3	125.4
C1-C2-O4	110.9
O3-C2-O4	123.7
C2-O4-C5	115.9
O4-C5-C6	108.2
O4-C5-C8	105.5
C6-C5-C8	116.1
C5-C6-N7	109.9
C5-C8-C9	115.1
C8-C9-O10	114.0

**COC(=S)CC(C)(C)C**

bond	length (Å)
C1-O2	1.429
O2-C3	1.333
C3=S4	1.633
C3-C5	1.501
C5-C6	1.547
C6-C7	1.528
C6-C8	1.526
C6-C9	1.526

angle	value (degrees)
C1-O2-C3	117.9
O2-C3-S4	124.7
O2-C3-C5	110.2
S4-C3-C5	125.0
C3-C5-C6	114.9
C5-C6-C7	106.6
C5-C6-C8	111.1
C5-C6-C9	111.0
C7-C6-C8	109.3
C7-C6-C9	109.0
C8-C6-C9	109.7